# Reaction thermochemistry (computed, isolated molecules, 298.15 K, ±3 kJ/mol)

reaction	reaction enthalpy (kJ/mol)	Gibbs energy of reaction (kJ/mol)
C=C(C)BCS(C)(=O)=O + chlorine, ClCl -> C=C(BCS(C)(=O)=O)CCl + hydrogen chloride, Cl	-118	-114
C=C(C)BCS(C)(=O)=O + water, O -> CC(C)(O)BCS(C)(=O)=O	-22	26
C=C(C)BCS(C)(=O)=O + 1,3-butadiene, C=CC=C -> CC1(BCS(C)(=O)=O)CC=CCC1	-143	-80
C=C(C)BCS(C)(=O)=O + methane, C -> C=CBCS(C)(=O)=O + ethane, CC	17	13
C=C(C)BCS(C)(=O)=O + chlorine, ClCl -> C=C(C)BCS(=O)(=O)CCl + hydrogen chloride, Cl	-99	-97
C=C(C)BCS(C)(=O)=O + hydrogen bromide, Br -> CC(BCS(C)(=O)=O)CBr	-55	-8
C=C(C)BCS(C)(=O)=O + water, O -> CC(BCS(C)(=O)=O)CO	-13	33